Calculated isomers of C11H10O4 (isolated molecules, 298.15 K, ±3 kJ/mol)

isomer	ΔH relative to the lowest isomer listed (kJ/mol)
O=C(O)[C@H]1C[C@H](c2ccccc2)C(=O)O1	0.0
C=Cc1cccc(C(=O)OCC(=O)O)c1	47.9
COC(=O)C(=O)C(=O)c1ccc(C)cc1	121.8
COC(=O)c1cc2ccc(OC)cc2o1	129.7
C=C/C=C(/C(=O)OC)C(=O)c1ccco1	234.5